Conformers of C[C@@H]1C(=O)NC(=O)[C@@H]1c1ccc(C#N)cc1 (calculated, gas phase, atoms numbered as in the SMILES, hydrogens last, machine-learned potential, ±0.4 kJ/mol):

conformer	shape	energy above the lowest (kJ/mol)
1	C6-C8-C9-C10 -26°	0.00
2	C6-C8-C9-C10 137°	0.95